Calculated deprotonation enthalpies (isolated molecules, 298.15 K, ±2 kJ/mol)

SC1CN(c2ccccc2)CCO1:

ion formed,atom,deprotonation enthalpy (kJ/mol)
[S-]C1CN(c2ccccc2)CCO1,S,1446

NCC=CC[N+](=O)[O-]:

ion formed,atom,deprotonation enthalpy (kJ/mol)
NCC=C[CH-][N+](=O)[O-],C,1431
[NH-]CC=CC[N+](=O)[O-],N,1606

CN=C(CO)c1ccc(C#N)cc1:

ion formed,atom,deprotonation enthalpy (kJ/mol)
CN=C(C[O-])c1ccc(C#N)cc1,O,1499

O=C(C=C[N+](=O)[O-])Cc1ccccc1:

ion formed,atom,deprotonation enthalpy (kJ/mol)
O=C(C=C[N+](=O)[O-])[CH-]c1ccccc1,C,1375

N#Cc1ccc(-c2cc(C#N)n[nH]2)cc1:

ion formed,atom,deprotonation enthalpy (kJ/mol)
N#Cc1ccc(-c2cc(C#N)n[n-]2)cc1,N,1337

CSCC=NCC=O:

ion formed,atom,deprotonation enthalpy (kJ/mol)
CSCC=N[CH-]C=O,C,1441

NC(=O)c1ccc2nc(N)[nH]c2c1:

ion formed,atom,deprotonation enthalpy (kJ/mol)
NC(=O)c1ccc2nc(N)[n-]c2c1,N,1394
[NH-]c1nc2ccc(C(N)=O)cc2[nH]1,N,1432
[NH-]C(=O)c1ccc2nc(N)[nH]c2c1,N,1490

CCCNC(=O)CC1CC1:

ion formed,atom,deprotonation enthalpy (kJ/mol)
CCC[N-]C(=O)CC1CC1,N,1503
CCCNC(=O)[CH-]C1CC1,C,1567